Bond strengths, calculated (isolated molecules, 298.15 K, from a machine-learned potential, ±0.4 kcal/mol):

**O=C(S)CO**

bond	radicals formed	bond dissociation enthalpy (kcal/mol)
C-S	O=[C]CO + sulfanyl radical ([SH])	75.5
C-C	O=[C]S + [CH2]O	78.3
C-H	O=C(S)[CH]O + hydrogen atom ([H])	82.1
S-H	O=C([S])CO + hydrogen atom ([H])	89.3
C-O	[CH2]C(=O)S + hydroxyl radical ([OH])	89.4
O-H	[O]CC(=O)S + hydrogen atom ([H])	106.9

**Clc1coc(C2CC2)n1**

bond	radicals formed	bond dissociation enthalpy (kcal/mol)
C-H	Clc1coc([C]2CC2)n1 + hydrogen atom ([H])	100.3
C-Cl	chlorine atom ([Cl]) + [c]1coc(C2CC2)n1	100.4
C-H	Clc1coc(C2[CH]C2)n1 + hydrogen atom ([H])	110.6
C-H	Clc1[c]oc(C2CC2)n1 + hydrogen atom ([H])	123.1
C-C	Clc1co[c]n1 + [CH]1CC1	124.0